**Proton affinities, calculated (isolated molecules, 298.15 K, machine-learned potential, ±1.9 kJ/mol)**

**NC(=O)CC=CC(F)(F)F**

| ion formed | atom | proton affinity (kJ/mol) |
| --- | --- | --- |
| NC(=[OH+])CC=CC(F)(F)F | O | 853.6 |

**NC(=O)CC=CC1CC1**

| ion formed | atom | proton affinity (kJ/mol) |
| --- | --- | --- |
| NC(=[OH+])CC=CC1CC1 | O | 903.7 |

**NC(=O)CC=CC=O**

| ion formed | atom | proton affinity (kJ/mol) |
| --- | --- | --- |
| NC(=[OH+])CC=CC=O | O | 912.3 |

**NC(=O)CC=CCO**

| ion formed | atom | proton affinity (kJ/mol) |
| --- | --- | --- |
| NC(=[OH+])CC=CCO | O | 897.3 |

**NC(=O)CC=CCl**

| ion formed | atom | proton affinity (kJ/mol) |
| --- | --- | --- |
| NC(=[OH+])CC=CCl | O | 870.7 |

**NC(=O)CC=CO**

| ion formed | atom | proton affinity (kJ/mol) |
| --- | --- | --- |
| NC(=[OH+])CC=CO | O | 901.8 |